**Computed reaction enthalpies from bond strengths (gas phase, 298.15 K, bond dissociation enthalpies in kJ/mol, machine-learned potential, ±2 kJ/mol)**

C=C(C)CC(=O)C=C(O)Oc1ccccc1 + water (O) -> OC=C(O)Oc1ccccc1 + C=C(C)CC=O; broken C-C in C=C(C)CC(=O)C=C(O)Oc1ccccc1 485.1, O-H in water (O) 496.4; formed C-O in OC=C(O)Oc1ccccc1 457.7, C-H in C=C(C)CC=O 371.8; ΔH 981.5 - 829.5 = 152.0 kJ/mol

C=C(C)CC(=O)C=CO + water (O) -> methanol (CO) + C=CCC(=O)C=CO; broken C-C in C=C(C)CC(=O)C=CO 419.8, O-H in water (O) 496.4; formed C-O in methanol (CO) 384.1, C-H in C=CCC(=O)C=CO 452.7; ΔH 916.2 - 836.8 = 79.4 kJ/mol

C=CC(O)=CC(=O)CCC + chlorine (ClCl) -> C=CC(O)=CCl + CCCC(=O)Cl; broken C-C in C=CC(O)=CC(=O)CCC 458.0, Cl-Cl in chlorine (ClCl) 242.0; formed C-Cl in C=CC(O)=CCl 414.4, C-Cl in CCCC(=O)Cl 354.5; ΔH 700.0 - 768.9 = -68.9 kJ/mol

C=CC(O)=CC(=O)CCCO + hydrogen bromide (Br) -> C=CC(O)=CC(=O)CBr + ethanol (CCO); broken C-C in C=CC(O)=CC(=O)CCCO 352.9, Br-H in hydrogen bromide (Br) 364.7; formed C-Br in C=CC(O)=CC(=O)CBr 259.3, C-H in ethanol (CCO) 426.3; ΔH 717.6 - 685.6 = 32.0 kJ/mol

C=CC(O)=CC(=O)CCOC + methane (C) -> CCOC + C=CC(O)=CC(C)=O; broken C-C in C=CC(O)=CC(=O)CCOC 337.0, C-H in methane (C) 438.0; formed C-C in CCOC 364.9, C-H in C=CC(O)=CC(C)=O 401.3; ΔH 775.0 - 766.2 = 8.8 kJ/mol

C=CCC(O)=CC(=O)CN(C)C + methane (C) -> CCC(O)=CC(=O)CN(C)C + ethylene (C=C); broken C-C in C=CCC(O)=CC(=O)CN(C)C 370.6, C-H in methane (C) 438.0; formed C-C in CCC(O)=CC(=O)CN(C)C 328.1, C-H in ethylene (C=C) 462.1; ΔH 808.6 - 790.2 = 18.4 kJ/mol